Tautomers, calculated (gas phase, 298.15 K, machine-learned potential, ±0.02 eV)

tautomer A: tautomer B; ΔH (A to B) (eV); ΔG (A to B) (eV); B at equilibrium (%)
OC=CC(CCO)B(O)O: O=CCC(CCO)B(O)O; -0.497; -0.429; >99